## Enthalpies of isomers, calculated (isolated molecules, 298.15 K)

### C6H10OS (±0.8 kJ/mol)

{"isomer": "O[C@H](S)/C=C\\C1CC1", "relative_enthalpy_kj_per_mol": 7}
{"isomer": "O[C@H](S)/C=C/C1CC1", "relative_enthalpy_kj_per_mol": 0}

### C9H18Si (±0.8 kJ/mol)

{"isomer": "C=C(C)/C=C/C[Si](C)(C)C", "relative_enthalpy_kj_per_mol": 0}
{"isomer": "C=C(C)/C=C\\C[Si](C)(C)C", "relative_enthalpy_kj_per_mol": 15}

### C15H20N2O2S3 (±1.3 kJ/mol)

{"isomer": "NS(=O)(=O)[C@H]1CS[C@H]2C[C@H](Sc3cnc4c(c3)CC4)CC[C@@H]12", "relative_enthalpy_kj_per_mol": 2}
{"isomer": "NS(=O)(=O)[C@H]1CS[C@H]2C[C@H](Sc3cnc4c(c3)CC4)CC[C@H]12", "relative_enthalpy_kj_per_mol": 1}
{"isomer": "NS(=O)(=O)[C@H]1CS[C@H]2C[C@@H](Sc3cnc4c(c3)CC4)CC[C@@H]12", "relative_enthalpy_kj_per_mol": 12}
{"isomer": "NS(=O)(=O)[C@H]1CS[C@H]2C[C@@H](Sc3cnc4c(c3)CC4)CC[C@H]12", "relative_enthalpy_kj_per_mol": 0}

### C11H18OSSi (±3 kJ/mol)

{"isomer": "C[Si](C)(C)[C@H](CC=O)Cc1cccs1", "relative_enthalpy_kj_per_mol": 12}
{"isomer": "C[S@](=O)Cc1cccc([Si](C)(C)C)c1", "relative_enthalpy_kj_per_mol": 23}
{"isomer": "CSc1cccc([Si](C)(C)CCO)c1", "relative_enthalpy_kj_per_mol": 0}

### C12H11NO (±3 kJ/mol)

{"isomer": "N#C/C=C/C(=O)CCc1ccccc1", "relative_enthalpy_kj_per_mol": 78}
{"isomer": "C=Cc1cccc2cc(C(C)=O)[nH]c12", "relative_enthalpy_kj_per_mol": 0}
{"isomer": "C#CCCOCc1ccc(C#N)cc1", "relative_enthalpy_kj_per_mol": 232}
{"isomer": "N#CC/C=C/C(=O)Cc1ccccc1", "relative_enthalpy_kj_per_mol": 74}
{"isomer": "Cc1ccc(-n2ccc(=O)cc2)cc1", "relative_enthalpy_kj_per_mol": 19}
{"isomer": "Cc1ncccc1Oc1ccccc1", "relative_enthalpy_kj_per_mol": 30}

### C7H8O (±0.8 kJ/mol)

{"isomer": "CC#C/C=C\\C(C)=O", "relative_enthalpy_kj_per_mol": 5}
{"isomer": "CC#C/C=C/C(C)=O", "relative_enthalpy_kj_per_mol": 0}

### C9H15F2N7O3SSi (±1.4 kJ/mol)

{"isomer": "C[Si@](C[C@@H](O)C(F)F)([C@H](S)NN)n1nc(C#N)c(NOC=O)n1", "relative_enthalpy_kj_per_mol": 0}
{"isomer": "C[Si@](C[C@@H](O)C(F)F)([C@@H](S)NN)n1nc(C#N)c(NOC=O)n1", "relative_enthalpy_kj_per_mol": 9}
{"isomer": "C[Si@](C[C@H](O)C(F)F)([C@@H](S)NN)n1nc(C#N)c(NOC=O)n1", "relative_enthalpy_kj_per_mol": 6}
{"isomer": "C[Si@](C[C@H](O)C(F)F)([C@H](S)NN)n1nc(C#N)c(NOC=O)n1", "relative_enthalpy_kj_per_mol": 1}

### C10H17NO2S2Si (±3 kJ/mol)

{"isomer": "C#C[C@H]1CS[C@@H]([N+](=O)[O-])SC[C@H]1[Si](C)(C)C", "relative_enthalpy_kj_per_mol": 485}
{"isomer": "C[C@H]([Si](C)(C)c1cccnc1S)S(C)(=O)=O", "relative_enthalpy_kj_per_mol": 51}
{"isomer": "C[Si](C)(CCS)[C@H](OC(N)=O)c1cccs1", "relative_enthalpy_kj_per_mol": 0}